## Electron affinities of radicals (calculated, gas phase, 298.15 K, from a machine-learned potential, ±0.5 kcal/mol)

radical: anion, electron affinity (kcal/mol)
O=C([N]Cl)NC(F)(F)F: O=C([N-]Cl)NC(F)(F)F, 78.9
O=C([N]C(F)(F)F)NCl: O=C([N-]C(F)(F)F)NCl, 98.5